Computed effects of one substituent (gas phase, 298.15 K, from a machine-learned potential, ±0.5 kcal/mol)

Bond dissociation enthalpy:

substituent,molecule,product,bond dissociation enthalpy (kcal/mol)
methylthio,CSc1cccc(NCC#N)c1,CSc1cccc([N]CC#N)c1 + [H],89.6
acetyl,CC(=O)c1cccc(NCC#N)c1,CC(=O)c1cccc([N]CC#N)c1 + [H],89.6
nitro,N#CCNc1cccc([N+](=O)[O-])c1,N#CC[N]c1cccc([N+](=O)[O-])c1 + [H],90.7
mercapto,N#CCNc1cccc(S)c1,N#CC[N]c1cccc(S)c1 + [H],89.5
methoxy,COc1cccc(NCC#N)c1,COc1cccc([N]CC#N)c1 + [H],87.9
fluoro,N#CCNc1cccc(F)c1,N#CC[N]c1cccc(F)c1 + [H],89.6
chloro,N#CCNc1cccc(Cl)c1,N#CC[N]c1cccc(Cl)c1 + [H],89.5
cyclopropyl,N#CCNc1cccc(C2CC2)c1,N#CC[N]c1cccc(C2CC2)c1 + [H],88.5
benzyl,N#CCNc1cccc(Cc2ccccc2)c1,N#CC[N]c1cccc(Cc2ccccc2)c1 + [H],88.1
hydroxymethyl,N#CCNc1cccc(CO)c1,N#CC[N]c1cccc(CO)c1 + [H],88.7
carboxy,N#CCNc1cccc(C(=O)O)c1,N#CC[N]c1cccc(C(=O)O)c1 + [H],89.8
hydroxy,N#CCNc1cccc(O)c1,N#CC[N]c1cccc(O)c1 + [H],88.7
formyl,N#CCNc1cccc(C=O)c1,N#CC[N]c1cccc(C=O)c1 + [H],90.1
acetamido,CC(=O)Nc1cccc(NCC#N)c1,CC(=O)Nc1cccc([N]CC#N)c1 + [H],88.9
dimethylamino,CN(C)c1cccc(NCC#N)c1,CN(C)c1cccc([N]CC#N)c1 + [H],88.2
cyano,N#CCNc1cccc(C#N)c1,N#CC[N]c1cccc(C#N)c1 + [H],90.7
phenyl,N#CCNc1cccc(-c2ccccc2)c1,N#CC[N]c1cccc(-c2ccccc2)c1 + [H],88.8
trifluoromethyl,N#CCNc1cccc(C(F)(F)F)c1,N#CC[N]c1cccc(C(F)(F)F)c1 + [H],90.1
acetoxy,CC(=O)Oc1cccc(NCC#N)c1,CC(=O)Oc1cccc([N]CC#N)c1 + [H],89.1
bromo,N#CCNc1cccc(Br)c1,N#CC[N]c1cccc(Br)c1 + [H],89.8

substituent,molecule,product,bond dissociation enthalpy (kcal/mol)
vinyl,C=CCCCCC(N)=O,[CH2]CC=C + [CH2]CC(N)=O,89.7
phenyl,NC(=O)CCCCc1ccccc1,[CH2]CC(N)=O + [CH2]Cc1ccccc1,90.2
methoxy,COCCCCC(N)=O,[CH2]COC + [CH2]CC(N)=O,90.6
H,CCCCC(N)=O,[CH2]C + [CH2]CC(N)=O,88.9
hydroxy,NC(=O)CCCCO,[CH2]CC(N)=O + [CH2]CO,92.7
methylthio,CSCCCCC(N)=O,[CH2]CSC + [CH2]CC(N)=O,88.7
aminomethyl,NCCCCCC(N)=O,[CH2]CCN + [CH2]CC(N)=O,90.4
tert-butyl,CC(C)(C)CCCCC(N)=O,[CH2]CC(C)(C)C + [CH2]CC(N)=O,88.8
amino,NCCCCC(N)=O,[CH2]CN + [CH2]CC(N)=O,90.5
carbamoyl,NC(=O)CCCCC(N)=O,[CH2]CC(N)=O + [CH2]CC(N)=O,92.5
ethyl,CCCCCCC(N)=O,[CH2]CCC + [CH2]CC(N)=O,88.8
hydroxymethyl,NC(=O)CCCCCO,[CH2]CC(N)=O + [CH2]CCO,90.1
bromo,NC(=O)CCCCBr,[CH2]CC(N)=O + [CH2]CBr,88.1
isopropyl,CC(C)CCCCC(N)=O,[CH2]CC(C)C + [CH2]CC(N)=O,89.4
fluoro,NC(=O)CCCCF,[CH2]CC(N)=O + [CH2]CF,91.0
dimethylamino,CN(C)CCCCC(N)=O,[CH2]CN(C)C + [CH2]CC(N)=O,90.8
mercapto,NC(=O)CCCCS,[CH2]CC(N)=O + [CH2]CS,89.2
methylsulfonyl,CS(=O)(=O)CCCCC(N)=O,[CH2]CS(C)(=O)=O + [CH2]CC(N)=O,90.1
ethynyl,C#CCCCCC(N)=O,C#CC[CH2] + [CH2]CC(N)=O,90.8
cyclopropyl,NC(=O)CCCCC1CC1,[CH2]CC(N)=O + [CH2]CC1CC1,89.4

Oxime formation with NO:

substituent,molecule,product,reaction enthalpy (kcal/mol)
4-chlorophenyl,COC(=O)C(=O)c1ccc(Cl)cc1,COC(=O)C(=NO)c1ccc(Cl)cc1 + O,-11.8
H,COC(=O)C=O,COC(=O)C=NO + O,-16.8
methoxycarbonyl,COC(=O)C(=O)C(=O)OC,COC(=O)C(=NO)C(=O)OC + O,-16.3
2-hydroxyethyl,COC(=O)C(=O)CCO,COC(=O)C(CCO)=NO + O,-9.8
4-methylphenyl,COC(=O)C(=O)c1ccc(C)cc1,COC(=O)C(=NO)c1ccc(C)cc1 + O,-11.4
propynyl,CC#CC(=O)C(=O)OC,CC#CC(=NO)C(=O)OC + O,-15.8
cyclopropyl,COC(=O)C(=O)C1CC1,COC(=O)C(=NO)C1CC1 + O,-8.1